**Calculated conformers (gas phase, atoms numbered as in the SMILES, hydrogens last, ±0.1 kcal/mol)**

C[C@@H](Cl)c1cc(Cl)c(S(C)(=O)=O)c(NO)c1

conformer: shape | ΔE (kcal/mol)
- 1: C1-C2-C4-C5 -65°; C6-C8-S9-C10 -75°; C8-C13-N14-O15 159°; C13-N14-O15-H26 122°; hydrogen bond N14-H···O12 1.85 Å | 0.00
- 2: C1-C2-C4-C5 -61°; C6-C8-S9-C10 64°; C8-C13-N14-O15 155°; C13-N14-O15-H26 123°; hydrogen bond N14-H···O11 1.83 Å | 0.52
- 3: C1-C2-C4-C5 111°; C6-C8-S9-C10 64°; C8-C13-N14-O15 155°; C13-N14-O15-H26 123°; hydrogen bond N14-H···O12 1.83 Å | 0.75
- 4: C1-C2-C4-C5 -59°; C6-C8-S9-C10 76°; C8-C13-N14-O15 -161°; C13-N14-O15-H26 71°; hydrogen bond N14-H···O11 1.83 Å | 2.13
- 5: C1-C2-C4-C5 114°; C6-C8-S9-C10 77°; C8-C13-N14-O15 -162°; C13-N14-O15-H26 70°; hydrogen bond N14-H···O11 1.83 Å | 2.35

C[C@@H](Cl)c1ccc2c(c1)[C@@H](C(C)(C)C)C[C@H]2F

- 1: C1-C2-C4-C5 122°; C8-C10-C11-C12 62° | 0.00
- 2: C1-C2-C4-C5 -62°; C8-C10-C11-C12 -179° | 0.22
- 3: C1-C2-C4-C5 112°; C8-C10-C11-C12 -77° | 1.05
- 4: C1-C2-C4-C5 -57°; C8-C10-C11-C12 -77° | 1.39

C[C@@H](Cl)c1ccc2c(c1)[C@H](C(C)(C)C)C[C@@H]2F

- 1: C1-C2-C4-C5 117°; C8-C10-C11-C12 178° | 0.00
- 2: C1-C2-C4-C5 -63°; C8-C10-C11-C12 61° | 0.10
- 3: C1-C2-C4-C5 113°; C8-C10-C11-C12 -45° | 1.05
- 4: C1-C2-C4-C5 -60°; C8-C10-C11-C12 -166° | 1.33

C[C@@H](Cl)c1nsnc1Sc1nnc(N(O)B(O)O)s1

- 1: C1-C2-C4-N5 -27°; N7-C8-S9-C10 100°; C8-S9-C10-N11 86°; N12-C13-N14-O15 -173°; C13-N14-O15-H24 -136°; hydrogen bond O17-H···N12 1.93 Å | 0.00
- 2: C1-C2-C4-N5 109°; N7-C8-S9-C10 -16°; C8-S9-C10-N11 117°; N12-C13-N14-O15 178°; C13-N14-O15-H24 176°; hydrogen bond O15-H···O18 2.11 Å; hydrogen bond O17-H···N12 1.93 Å | 0.41
- 3: C1-C2-C4-N5 -28°; N7-C8-S9-C10 102°; C8-S9-C10-N11 94°; N12-C13-N14-O15 0°; C13-N14-O15-H24 1°; hydrogen bond O15-H···N12 1.93 Å; hydrogen bond O17-H···O15 2.25 Å | 1.28
- 4: C1-C2-C4-N5 -35°; N7-C8-S9-C10 109°; C8-S9-C10-N11 16°; N12-C13-N14-O15 -177°; C13-N14-O15-H24 -95°; hydrogen bond O18-H···N12 1.96 Å | 1.45
- 5: C1-C2-C4-N5 -23°; N7-C8-S9-C10 101°; C8-S9-C10-N11 91°; N12-C13-N14-O15 -177°; C13-N14-O15-H24 -94°; hydrogen bond O17-H···O15 2.29 Å; hydrogen bond O18-H···N12 1.95 Å | 1.65

C[C@@H](Cn1nccc1N)[C@@](O)(/C(F)=C\N)N(O)c1nnn[nH]1

- 1: C1-C2-C3-N4 -116°; C2-C3-N4-N5 -71°; C7-C8-N9-H31 7°; C1-C2-C10-O11 -63°; C2-C10-O11-H33 -179°; hydrogen bond O11-H···N19 2.01 Å; hydrogen bond N15-H···O17 2.05 Å; hydrogen bond O17-H···N5 1.72 Å | 0.00
- 2: C1-C2-C3-N4 176°; C2-C3-N4-N5 69°; C7-C8-N9-H31 -13°; C1-C2-C10-O11 -68°; C2-C10-O11-H33 -72°; hydrogen bond N15-H···O11 2.15 Å; hydrogen bond O17-H···N5 2.09 Å | 0.05
- 3: C1-C2-C3-N4 42°; C2-C3-N4-N5 66°; C7-C8-N9-H31 -2°; C1-C2-C10-O11 -56°; C2-C10-O11-H33 -42°; hydrogen bond O11-H···N5 1.72 Å; hydrogen bond N15-H···O11 2.09 Å; hydrogen bond N22-H···O11 2.23 Å | 0.57
- 4: C1-C2-C3-N4 162°; C2-C3-N4-N5 -91°; C7-C8-N9-H31 107°; C1-C2-C10-O11 -76°; C2-C10-O11-H33 -61°; hydrogen bond O11-H···N5 1.78 Å; hydrogen bond N15-H···O11 2.09 Å; hydrogen bond N22-H···O11 2.28 Å | 1.36
- 5: C1-C2-C3-N4 -84°; C2-C3-N4-N5 -66°; C7-C8-N9-H31 -131°; C1-C2-C10-O11 -65°; C2-C10-O11-H33 -155°; hydrogen bond O11-H···O17 1.99 Å; hydrogen bond N15-H···O11 2.15 Å; hydrogen bond O17-H···N19 2.07 Å; hydrogen bond N22-H···N5 1.84 Å | 2.31

C[C@@H](Cn1nccc1N)[C@](O)(/C(F)=C/N)N(O)c1nnn[nH]1

- 1: C1-C2-C3-N4 22°; C2-C3-N4-N5 76°; C7-C8-N9-H31 -129°; C1-C2-C10-O11 163°; C2-C10-O11-H33 174°; hydrogen bond O11-H···N19 1.92 Å; hydrogen bond O17-H···N5 1.70 Å | 0.00
- 2: C1-C2-C3-N4 -169°; C2-C3-N4-N5 -113°; C7-C8-N9-H31 112°; C1-C2-C10-O11 69°; C2-C10-O11-H33 65°; hydrogen bond O11-H···N19 2.12 Å; hydrogen bond O17-H···N5 1.82 Å | 0.54
- 3: C1-C2-C3-N4 20°; C2-C3-N4-N5 77°; C7-C8-N9-H31 135°; C1-C2-C10-O11 162°; C2-C10-O11-H33 170°; hydrogen bond O11-H···N19 1.90 Å; hydrogen bond O17-H···N5 1.73 Å | 0.94
- 4: C1-C2-C3-N4 174°; C2-C3-N4-N5 57°; C7-C8-N9-H31 -133°; C1-C2-C10-O11 155°; C2-C10-O11-H33 26°; hydrogen bond O11-H···N5 1.91 Å; hydrogen bond O17-H···N19 1.96 Å; hydrogen bond N22-H···O11 2.17 Å | 2.76
- 5: C1-C2-C3-N4 -178°; C2-C3-N4-N5 -118°; C7-C8-N9-H31 100°; C1-C2-C10-O11 -66°; C2-C10-O11-H33 168°; hydrogen bond O11-H···N19 1.90 Å | 6.23